Bond strengths (calculated, isolated molecules, 298.15 K, some bonds left out, from a machine-learned potential, ±1.9 kJ/mol)

CC(=O)CCPC#N

bond: radicals formed | bond dissociation enthalpy (kJ/mol)
C-C: methyl radical ([CH3]) + N#CPCC[C]=O | 361.1
C-C: acetyl radical (C[C]=O) + [CH2]CPC#N | 349.3
C-C: [CH2]C(C)=O + [CH2]PC#N | 348.9
C-P: [CH2]CC(C)=O + N#C[PH] | 302.4
C-P: CC(=O)CC[PH] + [C]#N | 442.5
C-H: [CH2]C(=O)CCPC#N + hydrogen atom ([H]) | 403.4
C-H: CC(=O)[CH]CPC#N + hydrogen atom ([H]) | 380.2
C-H: CC(=O)C[CH]PC#N + hydrogen atom ([H]) | 412.9
P-H: CC(=O)CC[P]C#N + hydrogen atom ([H]) | 328.8

CC(=O)CCPC(=O)O

C-C: methyl radical ([CH3]) + O=[C]CCPC(=O)O | 357.1
C-C: acetyl radical (C[C]=O) + [CH2]CPC(=O)O | 346.5
C-C: [CH2]C(C)=O + [CH2]PC(=O)O | 341.6
C-P: [CH2]CC(C)=O + O=C(O)[PH] | 314.9
C-P: CC(=O)CC[PH] + O=[C]O | 306.4
C-O: CC(=O)CCP[C]=O + hydroxyl radical ([OH]) | 429.7
C-H: [CH2]C(=O)CCPC(=O)O + hydrogen atom ([H]) | 406.5
C-H: CC(=O)[CH]CPC(=O)O + hydrogen atom ([H]) | 385.7
C-H: CC(=O)C[CH]PC(=O)O + hydrogen atom ([H]) | 406.8
P-H: CC(=O)CC[P]C(=O)O + hydrogen atom ([H]) | 342.3

CC(=O)CCPC=O

C-C: methyl radical ([CH3]) + O=[C]CCPC=O | 357.5
C-C: acetyl radical (C[C]=O) + [CH2]CPC=O | 346.7
C-C: [CH2]C(C)=O + [CH2]PC=O | 339.4
C-P: [CH2]CC(C)=O + O=C[PH] | 309.7
C-P: CC(=O)CC[PH] + formyl radical ([CH]=O) | 270.4
C-H: [CH2]C(=O)CCPC=O + hydrogen atom ([H]) | 403.1
C-H: CC(=O)[CH]CPC=O + hydrogen atom ([H]) | 376.6
C-H: CC(=O)C[CH]PC=O + hydrogen atom ([H]) | 412.3
P-H: CC(=O)CC[P]C=O + hydrogen atom ([H]) | 336.4
C-H: CC(=O)CCP[C]=O + hydrogen atom ([H]) | 348.4